Reaction energies, computed (gas phase, 298.15 K, ±0.7 kcal/mol)

| reaction | type | reaction enthalpy (kcal/mol) |
| --- | --- | --- |
| CC(=O)Oc1cccc2ccc(Br)cc12 + nitric acid, O[N+](=O)[O-] -> CC(=O)Oc1ccc([N+](=O)[O-])c2ccc(Br)cc12 + water, O | nitration of the aromatic ring with nitric acid | -26.0 |
| CC(=O)Oc1cccc2ccc(Br)cc12 + chlorine, ClCl -> CC(=O)Oc1c(Cl)ccc2ccc(Br)cc12 + hydrogen chloride, Cl | chlorination of the aromatic ring | -28.5 |
| O=P(O)(O)OC1CCCO1 + chlorine, ClCl -> O=P(O)(O)OC1CCC(Cl)O1 + hydrogen chloride, Cl | chlorination of a saturated carbon | -32.2 |
| O=P(O)(O)OC1CCCO1 + chlorine, ClCl -> O=P(O)(O)OC1(Cl)CCCO1 + hydrogen chloride, Cl | chlorination of a saturated carbon | -29.8 |
| COC(=O)CC(=O)C(=O)Cc1ccco1 + hydroxylamine, NO -> COC(=O)CC(=NO)C(=O)Cc1ccco1 + water, O | oxime formation | -15.1 |
| COC(=O)CC(=O)C(=O)Cc1ccco1 + water, O -> methanol, CO + O=C(O)CC(=O)C(=O)Cc1ccco1 | hydrolysis of the C(=O)-O bond | 5.4 |
| CCc1ccnc(C(C)C)c1 + methane, C -> ethane, CC + Cc1ccnc(C(C)C)c1 | exchange of groups with methane | 2.6 |
| CCc1ccnc(C(C)C)c1 + methane, C -> ethane, CC + CCc1ccnc(CC)c1 | exchange of groups with methane | 4.3 |
| COCNC(=O)C(N)CO + methane, C -> COCNC(C)=O + ethanolamine, NCCO | exchange of groups with methane | 7.6 |
| COCNC(=O)C(N)CO + water, O -> COCN + NC(CO)C(=O)O | hydrolysis of the C(=O)-N bond | 6.8 |
| O=C(O)c1cocc1CO + methane, C -> methanol, CO + Cc1cocc1C(=O)O | exchange of groups with methane | 6.5 |
| O=C(O)c1cocc1CO + chlorine, ClCl -> O=C(O)c1cocc1C(O)Cl + hydrogen chloride, Cl | chlorination of a saturated carbon | -32.6 |